## Geometry and vibrations (computed, gas phase, Å, at the energy minimum)

### C1=C[C@@H](C2CC2)C=C[C@H]1C1CCC1, C13H18

31
C1=C[C@@H](C2CC2)C=C[C@H]1C1CCC1 C13H18
C -2.89 -2.68 -1.26
C 2.09 2.57 0.14
H 0.88 4.38 0.35
H -1.80 -1.64 1.50
H 1.06 -1.96 -1.79
H 1.88 0.19 1.62
C 1.52 3.75 0.96
H -2.21 -2.45 -3.37
C -0.17 -0.32 1.53
C 0.73 -1.48 -0.88
C 0.87 1.74 0.59
H 2.22 4.38 1.51
C 0.69 2.72 1.76
C -0.57 -1.97 -0.31
C 1.06 0.25 0.90
C -1.70 -1.77 -1.31
H 3.00 2.18 0.60
H -0.33 3.00 2.06
C -1.91 -2.80 -2.39
H -1.89 -0.74 -1.57
H 2.26 2.71 -0.92
H -3.86 -2.27 -1.47
C 1.45 -0.49 -0.34
H 0.05 1.85 -0.13
C -0.90 -1.30 0.99
H -0.49 -3.05 -0.14
H 1.23 2.38 2.64
H -0.49 0.12 2.47
H -2.89 -3.47 -0.51
H 2.37 -0.19 -0.83
H -1.25 -3.65 -2.39

Frequencies (harmonic, cm-1): 23, 62, 84, 123, 129, 176, 181, 266, 313, 345, 372, 408, 513, 516, 578, 579, 643, 714, 749, 780, 790, 820, 832, 880, 890, 910, 912, 937, 939, 957, 960, 994, 999, 1001, 1015, 1024, 1048, 1069, 1075, 1115, 1124, 1139, 1157, 1169, 1185, 1201, 1202, 1217, 1223, 1229, 1257, 1263, 1269, 1287, 1292, 1298, 1351, 1374, 1374, 1406, 1414, 1447, 1473, 1482, 1490, 1515, 1517, 1683, 1730, 2974, 2975, 3043, 3046, 3052, 3067, 3112, 3115, 3130, 3139, 3144, 3144, 3145, 3157, 3165, 3168, 3226, 3239
Zero-point energy: 173.7 kcal/mol
Entropy at 298.15 K (vibrations below 60 cm^-1 counted as 60): 455.5 J/(mol K)
Rotational constants (GHz): 1.954, 0.379, 0.367

### C1=C[C@@H](C2CC2)C=C[C@@H]1C1CCC1, C13H18

31
C1=C[C@@H](C2CC2)C=C[C@@H]1C1CCC1 C13H18
C -1.49 2.31 -2.17
C -0.55 1.96 -1.00
H 1.08 2.95 -2.07
H -0.86 -3.62 2.59
H -1.66 -2.13 0.22
H 1.34 -3.06 0.49
H 0.16 -4.87 1.74
H 1.21 -2.57 3.54
C -0.89 -1.37 0.18
H 1.97 1.28 0.04
H -2.55 2.14 -2.04
H 2.24 -3.81 2.70
H -0.80 4.28 -3.04
C -0.95 3.75 -2.10
C 0.09 -3.86 2.12
H -1.64 -0.56 -1.60
H -1.06 2.12 -0.05
H 1.95 -0.29 1.86
C -0.87 -0.50 -0.83
C 0.29 3.21 -1.36
C 0.79 -2.76 1.37
C 0.13 -1.40 1.28
C 1.33 -3.23 2.69
H -1.15 1.81 -3.09
H -0.38 -1.24 2.23
H 0.64 0.49 -1.95
C 0.14 0.60 -0.98
H -1.57 4.37 -1.45
C 1.18 0.54 0.10
C 1.17 -0.33 1.11
H 0.71 3.80 -0.55

Frequencies (harmonic, cm-1): 26, 62, 92, 105, 121, 164, 188, 258, 338, 341, 374, 441, 478, 486, 580, 601, 647, 710, 753, 780, 790, 820, 833, 877, 892, 911, 912, 937, 939, 954, 960, 992, 995, 1004, 1017, 1025, 1048, 1069, 1075, 1115, 1126, 1140, 1160, 1168, 1184, 1201, 1202, 1218, 1223, 1230, 1257, 1263, 1269, 1286, 1292, 1299, 1346, 1370, 1376, 1408, 1413, 1447, 1473, 1482, 1490, 1516, 1517, 1682, 1730, 2972, 2972, 3044, 3045, 3053, 3067, 3112, 3116, 3130, 3139, 3144, 3144, 3144, 3158, 3165, 3167, 3225, 3238
Zero-point energy: 173.7 kcal/mol
Entropy at 298.15 K (vibrations below 60 cm^-1 counted as 60): 456.3 J/(mol K)
Rotational constants (GHz): 2.754, 0.349, 0.322

### O=C(Nc1ccccc1Cl)c1nnc([N+](=O)[O-])[nH]1, C9H6ClN5O3

24
O=C(Nc1ccccc1Cl)c1nnc([N+](=O)[O-])[nH]1 C9H6ClN5O3
O 3.34 -4.69 -2.72
H -3.19 3.85 2.51
H 0.22 2.56 0.24
H 2.95 -0.85 -1.89
C 0.71 -0.02 -0.43
C 1.14 -1.36 -0.90
N 3.38 -3.49 -2.55
Cl -2.90 -0.89 1.62
N -0.45 -0.06 0.25
C -3.06 1.75 2.12
C -1.44 3.35 1.37
C -2.62 3.06 2.04
C -2.33 0.74 1.52
C 2.30 -2.88 -1.82
H -3.98 1.50 2.64
C -0.70 2.34 0.76
H -0.86 -0.97 0.36
O 4.25 -2.72 -2.94
N 2.28 -1.55 -1.60
C -1.14 1.02 0.84
O 1.40 0.95 -0.69
H -1.08 4.37 1.30
N 1.27 -3.49 -1.31
N 0.52 -2.51 -0.71

Frequencies (harmonic, cm-1): 26, 33, 54, 67, 83, 144, 147, 169, 199, 239, 258, 297, 306, 392, 431, 447, 470, 516, 546, 556, 611, 621, 661, 678, 692, 706, 727, 767, 770, 794, 836, 844, 886, 893, 968, 1004, 1028, 1042, 1058, 1076, 1100, 1124, 1158, 1179, 1240, 1267, 1310, 1341, 1362, 1454, 1474, 1488, 1508, 1524, 1549, 1599, 1619, 1638, 1649, 1752, 3197, 3209, 3219, 3252, 3532, 3633
Zero-point energy: 100.7 kcal/mol
Entropy at 298.15 K (vibrations below 60 cm^-1 counted as 60): 519.3 J/(mol K)
Rotational constants (GHz): 1.054, 0.162, 0.140

### c1ccc(CCCCc2ccncc2)cc1, C15H17N

33
c1ccc(CCCCc2ccncc2)cc1 C15H17N
H -2.49 -1.16 1.73
C -0.41 -3.42 -0.98
C -2.50 -1.78 -1.49
H -0.30 -2.51 0.96
C -0.82 -2.53 0.01
H -1.66 1.14 1.74
H 4.75 0.53 1.38
H -0.37 0.05 1.29
C 3.78 0.91 1.07
C -1.89 -1.68 -0.24
H 3.91 0.10 -0.91
H -2.48 -2.79 -3.39
C -2.02 -2.70 -2.41
H -2.03 1.67 -0.68
H -3.33 -1.14 -1.75
H -0.73 0.59 -1.12
C 1.77 2.14 1.56
H 0.42 -4.09 -0.79
H 0.01 2.94 -1.09
H 1.17 2.72 2.25
C 3.01 1.65 1.96
N -0.99 -3.52 -2.18
C -1.31 0.47 0.95
C 3.31 0.67 -0.21
C 2.07 1.16 -0.61
H -0.45 3.10 0.59
C -1.08 1.26 -0.33
C -0.07 2.40 -0.15
H -3.29 -0.24 0.47
C 1.28 1.90 0.27
C -2.33 -0.66 0.77
H 3.37 1.85 2.96
H 1.71 0.97 -1.61

Frequencies (harmonic, cm-1): 14, 21, 28, 54, 69, 165, 183, 204, 225, 315, 349, 364, 385, 411, 450, 500, 505, 571, 596, 629, 678, 710, 740, 758, 765, 787, 800, 839, 859, 868, 885, 899, 930, 979, 987, 994, 1003, 1004, 1009, 1019, 1029, 1050, 1065, 1080, 1091, 1107, 1112, 1165, 1173, 1188, 1199, 1232, 1237, 1246, 1262, 1278, 1308, 1332, 1344, 1357, 1362, 1377, 1380, 1411, 1446, 1485, 1488, 1495, 1497, 1503, 1532, 1533, 1610, 1632, 1649, 1654, 3021, 3028, 3034, 3037, 3061, 3074, 3082, 3088, 3167, 3167, 3168, 3169, 3185, 3186, 3188, 3194, 3207
Zero-point energy: 178.0 kcal/mol
Entropy at 298.15 K (vibrations below 60 cm^-1 counted as 60): 498.4 J/(mol K)
Rotational constants (GHz): 0.894, 0.298, 0.259

### [N-]=[N+]=CC(F)(F)F, C2HF3N2

8
[N-]=[N+]=CC(F)(F)F C2HF3N2
F -0.56 -0.35 -1.49
N -0.91 -0.59 1.05
N -1.82 -1.18 1.37
H 0.78 0.49 1.44
F 0.41 1.55 -1.12
C 0.14 0.08 0.68
C 0.39 0.25 -0.77
F 1.57 -0.25 -1.15

Frequencies (harmonic, cm-1): 22, 162, 276, 363, 452, 481, 538, 548, 591, 710, 879, 1167, 1176, 1190, 1281, 1451, 2169, 3281
Zero-point energy: 23.9 kcal/mol
Entropy at 298.15 K (vibrations below 60 cm^-1 counted as 60): 337.5 J/(mol K)
Rotational constants (GHz): 5.531, 1.817, 1.789

### C[C@H](C#N)c1c(Cl)cccc1OC(F)(F)F, C10H7ClF3NO

23
C[C@H](C#N)c1c(Cl)cccc1OC(F)(F)F C10H7ClF3NO
C -2.58 -0.37 -0.03
F 1.56 1.00 2.36
C 0.50 0.57 -0.08
N -0.96 -1.19 2.94
H -1.47 -2.19 0.06
C -0.10 -0.65 -0.40
F 1.25 2.95 1.51
H -3.45 -0.77 0.50
H -2.48 0.68 0.23
C -1.32 -1.15 0.34
C 0.63 1.83 1.92
H 3.02 0.67 -2.31
C 0.46 -1.36 -1.47
H -2.76 -0.45 -1.10
O -0.13 1.29 0.93
C -1.11 -1.15 1.80
H 1.97 -1.48 -2.97
F -0.18 2.15 2.90
C 1.57 -0.90 -2.15
Cl -0.24 -2.86 -1.99
H 2.04 2.01 -0.47
C 2.15 0.31 -1.78
C 1.61 1.06 -0.75

Frequencies (harmonic, cm-1): 27, 53, 59, 78, 120, 138, 161, 186, 224, 233, 240, 289, 322, 362, 394, 445, 468, 483, 526, 533, 571, 577, 624, 644, 674, 737, 757, 776, 805, 859, 888, 916, 974, 993, 1019, 1090, 1103, 1127, 1176, 1199, 1216, 1221, 1256, 1280, 1292, 1317, 1335, 1368, 1416, 1488, 1497, 1505, 1513, 1626, 1645, 2294, 3056, 3096, 3138, 3155, 3205, 3222, 3238
Zero-point energy: 97.5 kcal/mol
Entropy at 298.15 K (vibrations below 60 cm^-1 counted as 60): 508.2 J/(mol K)
Rotational constants (GHz): 0.763, 0.370, 0.284